# Computed conformers (gas phase, atoms numbered as in the SMILES, hydrogens last, ±0.004 eV)

## O=C/C=C/C=C/C=C\c1ccccc1

conformer	shape	energy above the lowest (eV)
1	O1-C2-C3-C4 180°; C3-C4-C5-C6 -180°; C5-C6-C7-C8 -177°; C7-C8-C9-C10 -141°	0.000
2	O1-C2-C3-C4 -1°; C3-C4-C5-C6 -180°; C5-C6-C7-C8 -177°; C7-C8-C9-C10 -141°	0.078
3	O1-C2-C3-C4 180°; C3-C4-C5-C6 3°; C5-C6-C7-C8 -176°; C7-C8-C9-C10 -142°	0.125
4	O1-C2-C3-C4 179°; C3-C4-C5-C6 178°; C5-C6-C7-C8 33°; C7-C8-C9-C10 46°	0.175

## O=C/C=C/C=C\C=C\c1ccccc1

conformer	shape	energy above the lowest (eV)
1	O1-C2-C3-C4 180°; C3-C4-C5-C6 180°; C5-C6-C7-C8 -179°; C7-C8-C9-C10 -176°	0.000
2	O1-C2-C3-C4 0°; C3-C4-C5-C6 -179°; C5-C6-C7-C8 180°; C7-C8-C9-C10 -2°	0.067
3	O1-C2-C3-C4 -179°; C3-C4-C5-C6 -35°; C5-C6-C7-C8 176°; C7-C8-C9-C10 3°	0.133
4	O1-C2-C3-C4 -179°; C3-C4-C5-C6 -172°; C5-C6-C7-C8 40°; C7-C8-C9-C10 -167°	0.141

## C[S@](=O)c1cccc(/C=C/c2cccs2)c1

conformer	shape	energy above the lowest (eV)
1	C1-S2-C4-C5 -75°; C7-C8-C9-C10 -175°; C9-C10-C11-C12 -180°	0.000
2	C1-S2-C4-C5 -77°; C7-C8-C9-C10 10°; C9-C10-C11-C12 -179°	0.022
3	C1-S2-C4-C5 -77°; C7-C8-C9-C10 0°; C9-C10-C11-C12 -180°	0.022
4	C1-S2-C4-C5 103°; C7-C8-C9-C10 -178°; C9-C10-C11-C12 -179°	0.024
5	C1-S2-C4-C5 100°; C7-C8-C9-C10 164°; C9-C10-C11-C12 176°	0.026

## C[S@](=O)c1cccc(/C=C\c2cccs2)c1

conformer	shape	energy above the lowest (eV)
1	C1-S2-C4-C5 109°; C7-C8-C9-C10 -137°; C9-C10-C11-C12 39°	0.000
2	C1-S2-C4-C5 -80°; C7-C8-C9-C10 94°; C9-C10-C11-C12 179°	0.017
3	C1-S2-C4-C5 -82°; C7-C8-C9-C10 85°; C9-C10-C11-C12 -178°	0.019
4	C1-S2-C4-C5 -90°; C7-C8-C9-C10 133°; C9-C10-C11-C12 -33°	0.046
5	C1-S2-C4-C5 -79°; C7-C8-C9-C10 47°; C9-C10-C11-C12 29°	0.047

## O=S(=O)(c1csc(N(O)C(F)(F)F)n1)c1ncc[nH]1

conformer	shape	energy above the lowest (eV)
1	O1-S2-C4-C5 -1°; S6-C7-N8-O9 11°; C7-N8-O9-H21 -127°; C7-N8-C10-F11 -177°; O1-S2-C15-N16 -45°	0.000
2	O1-S2-C4-C5 -131°; S6-C7-N8-O9 11°; C7-N8-O9-H21 -127°; C7-N8-C10-F11 -58°; O1-S2-C15-N16 177°	0.002
3	O1-S2-C4-C5 129°; S6-C7-N8-O9 -23°; C7-N8-O9-H21 -67°; C7-N8-C10-F11 -58°; O1-S2-C15-N16 -177°	0.116

## C=C[C@H]1CO[C@H](OC(C)=O)C1

conformer	shape	energy above the lowest (eV)
1	C1-C2-C3-C4 126°; O5-C6-O7-C8 83°; C6-O7-C8-C9 -175°	0.000
2	C1-C2-C3-C4 -124°; O5-C6-O7-C8 160°; C6-O7-C8-C9 -178°	0.002
3	C1-C2-C3-C4 9°; O5-C6-O7-C8 82°; C6-O7-C8-C9 -175°	0.012
4	C1-C2-C3-C4 7°; O5-C6-O7-C8 159°; C6-O7-C8-C9 -177°	0.015
5	C1-C2-C3-C4 9°; O5-C6-O7-C8 160°; C6-O7-C8-C9 -179°	0.017